A relaxed molecule: computed positions (Å); atoms in the order of the SMILES, hydrogens last

{"atoms": ["C", "C", "N", "N", "C", "C", "H", "H", "H", "H", "H", "H", "H", "H", "H", "H", "H", "H"],
 "positions": [[0.208, 1.248, 1.55], [0.709, 0.377, 0.413], [1.167, -0.89, 0.97], [-0.272, 0.322, -0.677], [-1.526, -0.312, -0.315], [0.278, -0.302, -1.863], [1.026, 1.456, 2.235], [-0.576, 0.746, 2.118], [-0.19, 2.183, 1.162], [1.587, 0.854, -0.027], [1.525, -1.507, 0.252], [0.415, -1.374, 1.443], [-1.981, 0.194, 0.533], [-1.416, -1.38, -0.071], [-2.213, -0.237, -1.157], [-0.418, -0.18, -2.692], [0.462, -1.382, -1.742], [1.218, 0.18, -2.131]]}

Bonds of each atom but hydrogen, with their lengths:
C1: C2 1.517, H7 1.087, H8 1.091, H9 1.088
C2: C1 1.517, N3 1.458, N4 1.467, H10 1.092
N3: C2 1.458, H11 1.012, H12 1.012
N4: C2 1.467, C5 1.451, C6 1.449
C5: N4 1.451, H13 1.087, H14 1.101, H15 1.089
C6: N4 1.449, H16 1.089, H17 1.102, H18 1.090

SMILES: C[C@@H](N)N(C)C